**Bonds broken and formed (computed, isolated molecules, 298.15 K, bond dissociation enthalpies in kcal/mol, machine-learned potential, ±0.4 kcal/mol)**

FCN=CCCl + hydrogen fluoride (F) -> FCF + N=CCCl
Broken: C-N in FCN=CCCl 82.2, F-H in hydrogen fluoride (F) 136.3
Formed: C-F in FCF 119.6, N-H in N=CCCl 91.5
ΔH = 218.5 - 211.1 = 7.4 kcal/mol